Bond strengths of C#CC(O)C=CF, computed (gas phase, 298.15 K, from a machine-learned potential, ±1.8 kJ/mol):

{"bond": "C-O", "radicals_formed": "C#C[CH]C=CF + hydroxyl radical ([OH])", "bond_dissociation_enthalpy_kj_per_mol": 299.6}
{"bond": "C-H", "radicals_formed": "C#C[C](O)C=CF + hydrogen atom ([H])", "bond_dissociation_enthalpy_kj_per_mol": 311.0}
{"bond": "C-C", "radicals_formed": "C#C[CH]O + [CH]=CF", "bond_dissociation_enthalpy_kj_per_mol": 368.1}
{"bond": "C-C", "radicals_formed": "[C]#C + O[CH]C=CF", "bond_dissociation_enthalpy_kj_per_mol": 427.4}
{"bond": "O-H", "radicals_formed": "C#CC([O])C=CF + hydrogen atom ([H])", "bond_dissociation_enthalpy_kj_per_mol": 452.9}
{"bond": "C-H", "radicals_formed": "C#CC(O)C=[C]F + hydrogen atom ([H])", "bond_dissociation_enthalpy_kj_per_mol": 474.5}
{"bond": "C-H", "radicals_formed": "C#CC(O)[C]=CF + hydrogen atom ([H])", "bond_dissociation_enthalpy_kj_per_mol": 476.7}
{"bond": "C-F", "radicals_formed": "[CH]=CC(O)C#C + fluorine atom ([F])", "bond_dissociation_enthalpy_kj_per_mol": 518.7}
{"bond": "C-H", "radicals_formed": "[C]#CC(O)C=CF + hydrogen atom ([H])", "bond_dissociation_enthalpy_kj_per_mol": 558.1}